# Proton affinities (computed, gas phase, 298.15 K, ±1.8 kJ/mol)

## O=CCO[SiH3]

| ion formed | atom | proton affinity (kJ/mol) |
| --- | --- | --- |
| [OH+]=CCO[SiH3] | O | 801 |
| O=CC[OH+][SiH3] | O | 796 |

## CC(O)C(F)(F)F

| ion formed | atom | proton affinity (kJ/mol) |
| --- | --- | --- |
| CC([OH2+])C(F)(F)F | O | 726 |